## Conformers (calculated, gas phase, atoms numbered as in the SMILES, hydrogens last, ±0.004 eV)

### CON[C@@H](S)C(=O)O

conformer	shape	energy above the lowest (eV)
1	C1-O2-N3-C4 130°; O2-N3-C4-S5 171°; N3-C4-S5-H14 59°; N3-C4-C6-O7 -32°; C4-C6-O8-H15 177°	0.000
2	C1-O2-N3-C4 141°; O2-N3-C4-S5 160°; N3-C4-S5-H14 66°; N3-C4-C6-O7 153°; C4-C6-O8-H15 7°	0.048
3	C1-O2-N3-C4 128°; O2-N3-C4-S5 57°; N3-C4-S5-H14 -58°; N3-C4-C6-O7 -32°; C4-C6-O8-H15 177°	0.051
4	C1-O2-N3-C4 -123°; O2-N3-C4-S5 172°; N3-C4-S5-H14 160°; N3-C4-C6-O7 -22°; C4-C6-O8-H15 178°	0.073
5	C1-O2-N3-C4 123°; O2-N3-C4-S5 62°; N3-C4-S5-H14 -66°; N3-C4-C6-O7 129°; C4-C6-O8-H15 180°	0.079

### OCC[C@@H]1CCCO1

conformer	shape	energy above the lowest (eV)
1	H9-O1-C2-C3 44°; O1-C2-C3-C4 -71°; C2-C3-C4-C5 176°; hydrogen bond O1-H···O8 1.96 Å	0.000
2	H9-O1-C2-C3 47°; O1-C2-C3-C4 -72°; C2-C3-C4-C5 172°; hydrogen bond O1-H···O8 1.95 Å	0.011
3	H9-O1-C2-C3 -75°; O1-C2-C3-C4 48°; C2-C3-C4-C5 161°	0.084
4	H9-O1-C2-C3 -73°; O1-C2-C3-C4 47°; C2-C3-C4-C5 163°	0.085

### C=CO[C@@H](/C=C/C)c1ccccc1

conformer	shape	energy above the lowest (eV)
1	C1-C2-O3-C4 4°; C2-O3-C4-C5 161°; O3-C4-C5-C6 128°; O3-C4-C8-C9 -35°	0.000
2	C1-C2-O3-C4 3°; C2-O3-C4-C5 165°; O3-C4-C5-C6 -1°; O3-C4-C8-C9 142°	0.021
3	C1-C2-O3-C4 -1°; C2-O3-C4-C5 77°; O3-C4-C5-C6 -130°; O3-C4-C8-C9 149°	0.041
4	C1-C2-O3-C4 178°; C2-O3-C4-C5 168°; O3-C4-C5-C6 128°; O3-C4-C8-C9 144°	0.054
5	C1-C2-O3-C4 -2°; C2-O3-C4-C5 80°; O3-C4-C5-C6 129°; O3-C4-C8-C9 -41°	0.059

### C=CO[C@@H](/C=C\C)c1ccccc1

conformer	shape	energy above the lowest (eV)
1	C1-C2-O3-C4 4°; C2-O3-C4-C5 165°; O3-C4-C5-C6 -129°; O3-C4-C8-C9 -31°	0.000
2	C1-C2-O3-C4 0°; C2-O3-C4-C5 76°; O3-C4-C5-C6 -134°; O3-C4-C8-C9 156°	0.014
3	C1-C2-O3-C4 175°; C2-O3-C4-C5 172°; O3-C4-C5-C6 -130°; O3-C4-C8-C9 151°	0.059
4	C1-C2-O3-C4 173°; C2-O3-C4-C5 67°; O3-C4-C5-C6 -125°; O3-C4-C8-C9 -33°	0.067
5	C1-C2-O3-C4 -169°; C2-O3-C4-C5 68°; O3-C4-C5-C6 -124°; O3-C4-C8-C9 158°	0.068

### CS(=O)(=O)[C@@](O)(C#N)Cc1ccc(Cl)cc1

conformer	shape	energy above the lowest (eV)
1	C1-S2-C5-O6 -156°; S2-C5-O6-H20 43°; S2-C5-C9-C10 -64°; C5-C9-C10-C11 102°; hydrogen bond O6-H···O4 2.14 Å	0.000
2	C1-S2-C5-O6 -74°; S2-C5-O6-H20 -53°; S2-C5-C9-C10 67°; C5-C9-C10-C11 82°; hydrogen bond O6-H···O3 2.30 Å	0.041
3	C1-S2-C5-O6 -68°; S2-C5-O6-H20 -49°; S2-C5-C9-C10 -180°; C5-C9-C10-C11 90°; hydrogen bond O6-H···O3 2.24 Å	0.042
4	C1-S2-C5-O6 -55°; S2-C5-O6-H20 -159°; S2-C5-C9-C10 172°; C5-C9-C10-C11 85°	0.070
5	C1-S2-C5-O6 -160°; S2-C5-O6-H20 47°; S2-C5-C9-C10 178°; C5-C9-C10-C11 -85°; hydrogen bond O6-H···O4 2.20 Å	0.087

### CN(C)[C@@]1(S(C)(=O)=O)CCC[C@@H](/C=N\c2ccc3cn[nH]c3c2)C1

conformer	shape	energy above the lowest (eV)
1	C1-N2-C4-S5 61°; N2-C4-S5-C6 -81°; C11-C12-C13-N14 -157°; C13-N14-C15-C16 70°; N2 on C4 equatorial; S5 on C4 axial; C13 on C12 equatorial	0.000
2	C1-N2-C4-S5 -86°; N2-C4-S5-C6 53°; C11-C12-C13-N14 -150°; C13-N14-C15-C16 -103°; N2 on C4 axial; S5 on C4 equatorial; C13 on C12 axial	0.036
3	C1-N2-C4-S5 57°; N2-C4-S5-C6 160°; C11-C12-C13-N14 -141°; C13-N14-C15-C16 106°	0.051